Computed enthalpies of homolysis (gas phase, 298.15 K, some bonds left out, ±1.9 kJ/mol)

**[O-][O+]=CCCO**

{"bond": "C-C", "radicals_formed": "[CH2]C=[O+][O-] + [CH2]O", "enthalpy_of_homolysis_kj_per_mol": 221.5}
{"bond": "C-H", "radicals_formed": "[O-][O+]=C[CH]CO + hydrogen atom, [H]", "enthalpy_of_homolysis_kj_per_mol": 281.3}
{"bond": "C-O", "radicals_formed": "[CH2]CC=[O+][O-] + hydroxyl radical, [OH]", "enthalpy_of_homolysis_kj_per_mol": 395.0}
{"bond": "C-H", "radicals_formed": "[O-][O+]=CC[CH]O + hydrogen atom, [H]", "enthalpy_of_homolysis_kj_per_mol": 397.6}
{"bond": "O-H", "radicals_formed": "[O]CCC=[O+][O-] + hydrogen atom, [H]", "enthalpy_of_homolysis_kj_per_mol": 437.0}
{"bond": "C-H", "radicals_formed": "[O-][O+]=[C]CCO + hydrogen atom, [H]", "enthalpy_of_homolysis_kj_per_mol": 451.9}

**C=CCC(Br)=NC**

{"bond": "C-Br", "radicals_formed": "C=CC[C]=NC + bromine atom, [Br]", "enthalpy_of_homolysis_kj_per_mol": 307.5}
{"bond": "C-C", "radicals_formed": "allyl radical, [CH2]C=C + CN=[C]Br", "enthalpy_of_homolysis_kj_per_mol": 320.2}
{"bond": "C-N", "radicals_formed": "C=CCC(=[N])Br + methyl radical, [CH3]", "enthalpy_of_homolysis_kj_per_mol": 326.7}
{"bond": "C-H", "radicals_formed": "C=C[CH]C(Br)=NC + hydrogen atom, [H]", "enthalpy_of_homolysis_kj_per_mol": 343.5}
{"bond": "C-H", "radicals_formed": "[CH2]N=C(Br)CC=C + hydrogen atom, [H]", "enthalpy_of_homolysis_kj_per_mol": 373.3}
{"bond": "C-C", "radicals_formed": "vinyl radical, [CH]=C + [CH2]C(Br)=NC", "enthalpy_of_homolysis_kj_per_mol": 383.4}
{"bond": "C-H", "radicals_formed": "C=[C]CC(Br)=NC + hydrogen atom, [H]", "enthalpy_of_homolysis_kj_per_mol": 456.1}
{"bond": "C-H", "radicals_formed": "[CH]=CCC(Br)=NC + hydrogen atom, [H]", "enthalpy_of_homolysis_kj_per_mol": 466.4}

**C=CCC(N)[SiH3]**

{"bond": "C-C", "radicals_formed": "allyl radical, [CH2]C=C + N[CH][SiH3]", "enthalpy_of_homolysis_kj_per_mol": 257.9}
{"bond": "C-Si", "radicals_formed": "C=CC[CH]N + [SiH3]", "enthalpy_of_homolysis_kj_per_mol": 311.6}
{"bond": "C-N", "radicals_formed": "C=CC[CH][SiH3] + amino radical, [NH2]", "enthalpy_of_homolysis_kj_per_mol": 341.0}
{"bond": "C-H", "radicals_formed": "C=C[CH]C(N)[SiH3] + hydrogen atom, [H]", "enthalpy_of_homolysis_kj_per_mol": 352.1}
{"bond": "C-H", "radicals_formed": "C=CC[C](N)[SiH3] + hydrogen atom, [H]", "enthalpy_of_homolysis_kj_per_mol": 355.1}
{"bond": "Si-H", "radicals_formed": "C=CCC(N)[SiH2] + hydrogen atom, [H]", "enthalpy_of_homolysis_kj_per_mol": 386.5}
{"bond": "N-H", "radicals_formed": "C=CCC([NH])[SiH3] + hydrogen atom, [H]", "enthalpy_of_homolysis_kj_per_mol": 404.7}
{"bond": "C-C", "radicals_formed": "vinyl radical, [CH]=C + [CH2]C(N)[SiH3]", "enthalpy_of_homolysis_kj_per_mol": 412.4}
{"bond": "C-H", "radicals_formed": "C=[C]CC(N)[SiH3] + hydrogen atom, [H]", "enthalpy_of_homolysis_kj_per_mol": 451.3}
{"bond": "C-H", "radicals_formed": "[CH]=CCC(N)[SiH3] + hydrogen atom, [H]", "enthalpy_of_homolysis_kj_per_mol": 465.2}

**CN(C)C1(Cl)CCC1**

{"bond": "C-N", "radicals_formed": "methyl radical, [CH3] + C[N]C1(Cl)CCC1", "enthalpy_of_homolysis_kj_per_mol": 348.0}
{"bond": "C-Cl", "radicals_formed": "CN(C)[C]1CCC1 + chlorine atom, [Cl]", "enthalpy_of_homolysis_kj_per_mol": 354.7}
{"bond": "C-N", "radicals_formed": "C[N]C + Cl[C]1CCC1", "enthalpy_of_homolysis_kj_per_mol": 356.6}
{"bond": "C-H", "radicals_formed": "[CH2]N(C)C1(Cl)CCC1 + hydrogen atom, [H]", "enthalpy_of_homolysis_kj_per_mol": 395.7}
{"bond": "C-H", "radicals_formed": "CN(C)C1(Cl)C[CH]C1 + hydrogen atom, [H]", "enthalpy_of_homolysis_kj_per_mol": 424.0}

**C=Cc1ccc(O)s1**

{"bond": "O-H", "radicals_formed": "C=Cc1ccc([O])s1 + hydrogen atom, [H]", "enthalpy_of_homolysis_kj_per_mol": 278.1}
{"bond": "C-H", "radicals_formed": "C=[C]c1ccc(O)s1 + hydrogen atom, [H]", "enthalpy_of_homolysis_kj_per_mol": 427.4}
{"bond": "C-O", "radicals_formed": "C=Cc1cc[c]s1 + hydroxyl radical, [OH]", "enthalpy_of_homolysis_kj_per_mol": 463.9}
{"bond": "C-H", "radicals_formed": "[CH]=Cc1ccc(O)s1 + hydrogen atom, [H]", "enthalpy_of_homolysis_kj_per_mol": 467.5}
{"bond": "C-H", "radicals_formed": "C=Cc1[c]cc(O)s1 + hydrogen atom, [H]", "enthalpy_of_homolysis_kj_per_mol": 482.4}
{"bond": "C-H", "radicals_formed": "C=Cc1c[c]c(O)s1 + hydrogen atom, [H]", "enthalpy_of_homolysis_kj_per_mol": 487.2}
{"bond": "C-C", "radicals_formed": "vinyl radical, [CH]=C + Oc1cc[c]s1", "enthalpy_of_homolysis_kj_per_mol": 513.3}

**C=C(O)COC(F)(F)F**

{"bond": "C-O", "radicals_formed": "[CH2]C(=C)O + [O]C(F)(F)F", "enthalpy_of_homolysis_kj_per_mol": 353.6}
{"bond": "O-H", "radicals_formed": "C=C([O])COC(F)(F)F + hydrogen atom, [H]", "enthalpy_of_homolysis_kj_per_mol": 354.7}
{"bond": "C-H", "radicals_formed": "C=C(O)[CH]OC(F)(F)F + hydrogen atom, [H]", "enthalpy_of_homolysis_kj_per_mol": 370.2}
{"bond": "C-C", "radicals_formed": "C=[C]O + [CH2]OC(F)(F)F", "enthalpy_of_homolysis_kj_per_mol": 421.0}
{"bond": "C-O", "radicals_formed": "C=C(O)C[O] + F[C](F)F", "enthalpy_of_homolysis_kj_per_mol": 429.4}
{"bond": "C-O", "radicals_formed": "C=[C]COC(F)(F)F + hydroxyl radical, [OH]", "enthalpy_of_homolysis_kj_per_mol": 462.1}
{"bond": "C-H", "radicals_formed": "[CH]=C(O)COC(F)(F)F + hydrogen atom, [H]", "enthalpy_of_homolysis_kj_per_mol": 477.0}
{"bond": "C-F", "radicals_formed": "C=C(O)CO[C](F)F + fluorine atom, [F]", "enthalpy_of_homolysis_kj_per_mol": 536.4}

**C=CCC1OC1C1CC1**

{"bond": "C-C", "radicals_formed": "allyl radical, [CH2]C=C + [CH]1OC1C1CC1", "enthalpy_of_homolysis_kj_per_mol": 343.2}
{"bond": "C-H", "radicals_formed": "C=C[CH]C1OC1C1CC1 + hydrogen atom, [H]", "enthalpy_of_homolysis_kj_per_mol": 354.4}
{"bond": "C-C", "radicals_formed": "vinyl radical, [CH]=C + [CH2]C1OC1C1CC1", "enthalpy_of_homolysis_kj_per_mol": 409.7}
{"bond": "C-H", "radicals_formed": "C=CCC1O[C]1C1CC1 + hydrogen atom, [H]", "enthalpy_of_homolysis_kj_per_mol": 423.9}
{"bond": "C-H", "radicals_formed": "C=CC[C]1OC1C1CC1 + hydrogen atom, [H]", "enthalpy_of_homolysis_kj_per_mol": 428.9}
{"bond": "C-C", "radicals_formed": "C=CCC1[CH]O1 + [CH]1CC1", "enthalpy_of_homolysis_kj_per_mol": 442.2}
{"bond": "C-H", "radicals_formed": "C=CCC1OC1[C]1CC1 + hydrogen atom, [H]", "enthalpy_of_homolysis_kj_per_mol": 443.7}
{"bond": "C-H", "radicals_formed": "C=[C]CC1OC1C1CC1 + hydrogen atom, [H]", "enthalpy_of_homolysis_kj_per_mol": 453.3}
{"bond": "C-H", "radicals_formed": "C=CCC1OC1C1[CH]C1 + hydrogen atom, [H]", "enthalpy_of_homolysis_kj_per_mol": 457.0}
{"bond": "C-H", "radicals_formed": "[CH]=CCC1OC1C1CC1 + hydrogen atom, [H]", "enthalpy_of_homolysis_kj_per_mol": 464.8}